**Electron affinities of radicals (calculated, isolated molecules, 298.15 K, ±3 kJ/mol)**

radical: anion | electron affinity (kJ/mol)
[CH2]C(=O)COC(=O)c1cccc(C(=O)O)c1: [CH2-]C(=O)COC(=O)c1cccc(C(=O)O)c1 | 223.4
CC(=O)[CH]OC(=O)c1cccc(C(=O)O)c1: CC(=O)[CH-]OC(=O)c1cccc(C(=O)O)c1 | 208.4
CC(=O)COC(=O)c1cccc(C([O])=O)c1: CC(=O)COC(=O)c1cccc(C(=O)[O-])c1 | 381.5
N[C](Oc1ccccc1)C(=O)O: N[C-](Oc1ccccc1)C(=O)O | 142.6
NC(Oc1ccccc1)C([O])=O: NC(Oc1ccccc1)C(=O)[O-] | 388.5
[CH2]C(=O)OC1CCN(Cc2ccccc2)CC1: [CH2-]C(=O)OC1CCN(Cc2ccccc2)CC1 | 177.2